A distorted molecule: computed positions (Å) and forces (eV/Å, ±0.009); atoms in the order of the SMILES, hydrogens last

O=C(O)[C@H]1CCC=C1OC(F)(F)F

Energy above the relaxed shape: 0.887 eV

atom  x (Å)   y (Å)   z (Å)   Fx (eV/Å)  Fy (eV/Å)  Fz (eV/Å)
O1    -0.344  -1.721  -1.566  0.025      0.012      0.010
C2    -1.176  -1.373  -0.773  -0.055     -0.064     -0.043
O3    -2.397  -1.941  -0.691  0.025      0.022      0.016
C4    -0.996  -0.310  0.289   -0.283     0.304      -0.460
C5    -0.423  -0.928  1.587   0.030      0.105      -0.008
C6    1.097   -0.696  1.511   0.019      -0.003     0.041
C7    1.228   0.469   0.569   -0.040     -0.023     -0.045
C8    0.086   0.651   -0.086  0.701      1.371      -1.052
O9    -0.140  1.631   -1.149  -8.035     -7.955     5.610
C10   0.708   2.328   -1.605  5.429      4.315      -2.811
F11   1.223   3.156   -0.695  0.888      0.950      0.344
F12   1.714   1.635   -2.127  1.188      -0.033     -0.576
F13   0.153   3.050   -2.559  0.183      0.960      -0.940
H14   -2.419  -2.634  -1.364  -0.007     0.003      0.002
H15   -1.955  0.176   0.455   -0.018     -0.031     0.018
H16   -0.693  -1.976  1.699   -0.011     0.005      -0.035
H17   -0.835  -0.384  2.433   0.007      0.005      -0.009
H18   1.616   -1.567  1.102   -0.002     0.050      -0.013
H19   1.525   -0.495  2.492   -0.010     0.011      -0.023
H20   2.142   1.021   0.416   -0.033     -0.005     -0.024